**Conformers (computed, isolated molecules, atoms numbered as in the SMILES, hydrogens last, ±0.1 kcal/mol)**

C#C[C@H]1C[C@]1([C@H](C)O)[Si](C)(C)CN(C)C:

{"conformer": "1", "shape": "C4-C5-C6-C7 -85°; C5-C6-O8-H24 69°; C4-C5-Si9-C10 68°; C5-Si9-C12-N13 -62°; Si9-C12-N13-C14 161°; hydrogen bond O8-H···N13 1.87 Å", "delta_e_kcal_per_mol": 0.00}
{"conformer": "2", "shape": "C4-C5-C6-C7 -97°; C5-C6-O8-H24 -67°; C4-C5-Si9-C10 -49°; C5-Si9-C12-N13 -176°; Si9-C12-N13-C14 154°", "delta_e_kcal_per_mol": 2.53}
{"conformer": "3", "shape": "C4-C5-C6-C7 -88°; C5-C6-O8-H24 -70°; C4-C5-Si9-C10 116°; C5-Si9-C12-N13 73°; Si9-C12-N13-C14 92°", "delta_e_kcal_per_mol": 2.67}
{"conformer": "4", "shape": "C4-C5-C6-C7 -95°; C5-C6-O8-H24 -66°; C4-C5-Si9-C10 67°; C5-Si9-C12-N13 177°; Si9-C12-N13-C14 88°", "delta_e_kcal_per_mol": 3.40}
{"conformer": "5", "shape": "C4-C5-C6-C7 52°; C5-C6-O8-H24 -66°; C4-C5-Si9-C10 -34°; C5-Si9-C12-N13 61°; Si9-C12-N13-C14 77°; hydrogen bond O8-H···N13 1.83 Å", "delta_e_kcal_per_mol": 3.77}

C#C[C@H]1C[C@]1([C@@H](C)O)[Si](C)(C)CN(C)C:

{"conformer": "1", "shape": "C4-C5-C6-C7 145°; C5-C6-O8-H24 23°; C4-C5-Si9-C10 -33°; C5-Si9-C12-N13 -34°; Si9-C12-N13-C14 165°; hydrogen bond O8-H···N13 1.94 Å", "delta_e_kcal_per_mol": 0.00}
{"conformer": "2", "shape": "C4-C5-C6-C7 143°; C5-C6-O8-H24 -177°; C4-C5-Si9-C10 60°; C5-Si9-C12-N13 56°; Si9-C12-N13-C14 75°", "delta_e_kcal_per_mol": 4.01}
{"conformer": "3", "shape": "C4-C5-C6-C7 149°; C5-C6-O8-H24 56°; C4-C5-Si9-C10 75°; C5-Si9-C12-N13 153°; Si9-C12-N13-C14 69°", "delta_e_kcal_per_mol": 4.46}
{"conformer": "4", "shape": "C4-C5-C6-C7 146°; C5-C6-O8-H24 60°; C4-C5-Si9-C10 -52°; C5-Si9-C12-N13 -179°; Si9-C12-N13-C14 148°", "delta_e_kcal_per_mol": 4.62}
{"conformer": "5", "shape": "C4-C5-C6-C7 145°; C5-C6-O8-H24 -176°; C4-C5-Si9-C10 173°; C5-Si9-C12-N13 -95°; Si9-C12-N13-C14 69°", "delta_e_kcal_per_mol": 4.99}

C#C[C@H]1C[C@]1(Cc1ccccc1F)[P@](C)CC:

{"conformer": "1", "shape": "C4-C5-C6-C7 160°; C5-C6-C7-C8 -58°; C4-C5-P14-C15 -155°; C5-P14-C16-C17 -69°", "delta_e_kcal_per_mol": 0.00}
{"conformer": "2", "shape": "C4-C5-C6-C7 161°; C5-C6-C7-C8 -59°; C4-C5-P14-C15 -156°; C5-P14-C16-C17 -179°", "delta_e_kcal_per_mol": 0.41}
{"conformer": "3", "shape": "C4-C5-C6-C7 -88°; C5-C6-C7-C8 61°; C4-C5-P14-C15 -166°; C5-P14-C16-C17 -72°", "delta_e_kcal_per_mol": 0.50}
{"conformer": "4", "shape": "C4-C5-C6-C7 -96°; C5-C6-C7-C8 -115°; C4-C5-P14-C15 -166°; C5-P14-C16-C17 -174°", "delta_e_kcal_per_mol": 0.90}
{"conformer": "5", "shape": "C4-C5-C6-C7 -92°; C5-C6-C7-C8 -96°; C4-C5-P14-C15 53°; C5-P14-C16-C17 171°", "delta_e_kcal_per_mol": 1.00}

C#C[C@H]1C[C@]1(Cc1ccccc1F)[P@@](C)CC:

{"conformer": "1", "shape": "C4-C5-C6-C7 -88°; C5-C6-C7-C8 58°; C4-C5-P14-C15 89°; C5-P14-C16-C17 68°", "delta_e_kcal_per_mol": 0.00}
{"conformer": "2", "shape": "C4-C5-C6-C7 -97°; C5-C6-C7-C8 -117°; C4-C5-P14-C15 90°; C5-P14-C16-C17 67°", "delta_e_kcal_per_mol": 0.10}
{"conformer": "3", "shape": "C4-C5-C6-C7 161°; C5-C6-C7-C8 -59°; C4-C5-P14-C15 99°; C5-P14-C16-C17 175°", "delta_e_kcal_per_mol": 0.16}
{"conformer": "4", "shape": "C4-C5-C6-C7 -92°; C5-C6-C7-C8 -96°; C4-C5-P14-C15 -48°; C5-P14-C16-C17 178°", "delta_e_kcal_per_mol": 0.46}
{"conformer": "5", "shape": "C4-C5-C6-C7 164°; C5-C6-C7-C8 -74°; C4-C5-P14-C15 -124°; C5-P14-C16-C17 -173°", "delta_e_kcal_per_mol": 1.42}

C#C[C@H]1C[C@@]1(Cc1ccccc1F)[P@](C)CC:

{"conformer": "1", "shape": "C4-C5-C6-C7 -26°; C5-C6-C7-C8 -95°; C4-C5-P14-C15 -89°; C5-P14-C16-C17 -69°", "delta_e_kcal_per_mol": 0.00}
{"conformer": "2", "shape": "C4-C5-C6-C7 -29°; C5-C6-C7-C8 -94°; C4-C5-P14-C15 -105°; C5-P14-C16-C17 177°", "delta_e_kcal_per_mol": 0.34}
{"conformer": "3", "shape": "C4-C5-C6-C7 -158°; C5-C6-C7-C8 -96°; C4-C5-P14-C15 125°; C5-P14-C16-C17 -89°", "delta_e_kcal_per_mol": 1.06}
{"conformer": "4", "shape": "C4-C5-C6-C7 -160°; C5-C6-C7-C8 -115°; C4-C5-P14-C15 -105°; C5-P14-C16-C17 -175°", "delta_e_kcal_per_mol": 1.12}
{"conformer": "5", "shape": "C4-C5-C6-C7 87°; C5-C6-C7-C8 -57°; C4-C5-P14-C15 -88°; C5-P14-C16-C17 -69°", "delta_e_kcal_per_mol": 1.40}

C#C[C@H]1C[C@@]1(Cc1ccccc1F)[P@@](C)CC:

{"conformer": "1", "shape": "C4-C5-C6-C7 -43°; C5-C6-C7-C8 92°; C4-C5-P14-C15 150°; C5-P14-C16-C17 70°", "delta_e_kcal_per_mol": 0.00}
{"conformer": "2", "shape": "C4-C5-C6-C7 -160°; C5-C6-C7-C8 -96°; C4-C5-P14-C15 22°; C5-P14-C16-C17 177°", "delta_e_kcal_per_mol": 0.62}
{"conformer": "3", "shape": "C4-C5-C6-C7 -154°; C5-C6-C7-C8 54°; C4-C5-P14-C15 151°; C5-P14-C16-C17 -180°", "delta_e_kcal_per_mol": 0.94}
{"conformer": "4", "shape": "C4-C5-C6-C7 88°; C5-C6-C7-C8 -60°; C4-C5-P14-C15 164°; C5-P14-C16-C17 74°", "delta_e_kcal_per_mol": 1.59}